Computed conformers (gas phase, atoms numbered as in the SMILES, hydrogens last, ±0.4 kJ/mol)

C=Cc1ccc(N(C)C)o1:

conformer: shape | ΔE (kJ/mol)
- 1: C1-C2-C3-C4 179°; C5-C6-N7-C8 -8° | 0.0
- 2: C1-C2-C3-C4 4°; C5-C6-N7-C8 8° | 7.3

C=Cc1ccc(O)o1:

- 1: C1-C2-C3-C4 180°; C5-C6-O7-H14 179° | 0.0
- 2: C1-C2-C3-C4 -180°; C5-C6-O7-H14 1° | 3.5
- 3: C1-C2-C3-C4 0°; C5-C6-O7-H14 180° | 6.9
- 4: C1-C2-C3-C4 1°; C5-C6-O7-H14 1° | 10.3

14
C=Cc1ccc(O)o1 conformer 1, 0.0 kJ/mol
C 2.2259 -0.2637 -1.3107
C 1.0342 -0.8577 -1.1720
C -0.0230 -0.4103 -0.3049
C -1.2739 -0.8811 -0.0537
C -1.8765 -0.0129 0.9149
C -0.9320 0.9214 1.1733
O -0.9396 1.9787 1.9934
O 0.1951 0.7189 0.4618
H 2.4760 0.6281 -0.7550
H 2.9663 -0.6650 -1.9847
H 0.8015 -1.7502 -1.7381
H -1.7144 -1.7501 -0.5100
H -2.8550 -0.0695 1.3527
H -0.0846 2.4133 1.9329

14
C=Cc1ccc(O)o1 conformer 2, 3.5 kJ/mol
C -2.2048 1.1610 1.0373
C -1.2510 0.2746 1.3466
C -0.1687 -0.1137 0.4799
C 0.8637 -0.9857 0.6295
C 1.6266 -0.9509 -0.5842
C 0.9816 -0.0515 -1.3699
O 1.1777 0.4334 -2.6041
O -0.0960 0.4692 -0.7674
H -2.9845 1.3986 1.7439
H -2.2181 1.6572 0.0780
H -1.2519 -0.2148 2.3119
H 1.0571 -1.5820 1.5037
H 2.5146 -1.5040 -0.8300
H 1.9537 0.0087 -2.9753

14
C=Cc1ccc(O)o1 conformer 3, 6.9 kJ/mol
C 0.0780 1.9165 -1.9450
C 0.3153 1.5584 -0.6777
C 0.0506 0.2529 -0.1212
C -0.4503 -0.9211 -0.5908
C -0.4553 -1.8545 0.4955
C 0.0481 -1.1666 1.5477
O 0.2710 -1.5348 2.8160
O 0.3637 0.0999 1.2203
H 0.3036 2.9147 -2.2856
H -0.3436 1.2257 -2.6621
H 0.7373 2.2752 0.0150
H -0.7797 -1.1042 -1.5983
H -0.7805 -2.8777 0.4988
H 0.6420 -0.7844 3.2874

14
C=Cc1ccc(O)o1 conformer 4, 10.3 kJ/mol
C 0.3313 -2.2876 1.5653
C 0.5190 -1.7064 0.3754
C 0.1223 -0.3587 0.0395
C -0.4821 0.6662 0.6979
C -0.5870 1.7577 -0.2240
C -0.0312 1.2971 -1.3741
O 0.1798 1.8152 -2.5936
O 0.4033 0.0377 -1.2546
H -0.1480 -1.7679 2.3834
H 0.6576 -3.3006 1.7409
H 1.0012 -2.2535 -0.4244
H -0.8144 0.6503 1.7209
H -1.0094 2.7317 -0.0557
H -0.1425 2.7188 -2.5969

CC(=O)Nc1ccc(Br)o1:

- 1: C1-C2-N4-C5 -178°; C2-N4-C5-C6 0° | 0.0
- 2: C1-C2-N4-C5 0°; C2-N4-C5-C6 0° | 11.3
- 3: C1-C2-N4-C5 -1°; C2-N4-C5-C6 -180° | 15.8
- 4: C1-C2-N4-C5 -178°; C2-N4-C5-C6 -179° | 25.4

16
CC(=O)Nc1ccc(Br)o1 conformer 1, 0.0 kJ/mol
C -0.9344 1.5286 2.4785
C -0.1178 0.6089 1.6085
O 0.8045 -0.0554 2.0320
N -0.5084 0.5578 0.2944
C 0.0892 -0.2539 -0.6529
C 1.1086 -1.1461 -0.6486
C 1.1924 -1.6312 -2.0003
C 0.2233 -0.9929 -2.6903
Br -0.3108 -1.0651 -4.4596
O -0.4733 -0.1365 -1.8867
H -1.5617 2.2112 1.9097
H -1.5666 0.9216 3.1239
H -0.2575 2.0960 3.1105
H -1.2758 1.1234 -0.0213
H 1.7082 -1.4116 0.1996
H 1.8802 -2.3549 -2.3973

16
CC(=O)Nc1ccc(Br)o1 conformer 2, 11.3 kJ/mol
C -0.5064 1.8259 -1.4134
C -0.9325 1.9262 0.0216
O -1.5137 2.8880 0.4784
N -0.6387 0.8605 0.8463
C 0.0070 -0.3299 0.5751
C 0.5830 -0.9347 -0.4972
C 1.0661 -2.2019 -0.0168
C 0.7433 -2.2542 1.2912
Br 1.0066 -3.5317 2.6006
O 0.0933 -1.1184 1.6804
H -0.8132 2.7342 -1.9186
H 0.5747 1.7121 -1.4824
H -0.9706 0.9631 -1.8894
H -0.9467 0.9807 1.7986
H 0.6678 -0.5589 -1.4971
H 1.5799 -2.9611 -0.5772

16
CC(=O)Nc1ccc(Br)o1 conformer 3, 15.8 kJ/mol
C -2.2893 -0.2427 0.5491
C -1.4916 0.7928 1.2873
O -1.9680 1.5000 2.1510
N -0.1524 0.9571 0.9733
C 0.6815 0.3225 0.0737
C 1.9990 0.5142 -0.1940
C 2.3299 -0.4334 -1.2213
C 1.1911 -1.1088 -1.4816
Br 0.7777 -2.4755 -2.6553
O 0.1618 -0.6623 -0.6973
H -2.2846 -0.0460 -0.5204
H -1.8691 -1.2346 0.6987
H -3.3023 -0.2032 0.9334
H 0.2849 1.6766 1.5264
H 2.6502 1.2303 0.2732
H 3.2812 -0.5870 -1.6961

16
CC(=O)Nc1ccc(Br)o1 conformer 4, 25.4 kJ/mol
C -2.4723 1.7259 -0.5355
C -1.6758 0.5465 -0.0292
O -2.1849 -0.4148 0.4946
N -0.3170 0.6675 -0.2546
C 0.6884 -0.2393 0.0419
C 2.0301 -0.1518 -0.1549
C 2.5742 -1.3808 0.3475
C 1.5159 -2.0906 0.7969
Br 1.3762 -3.7579 1.5818
O 0.3472 -1.4112 0.6191
H -3.3580 1.8293 0.0823
H -1.9061 2.6555 -0.5249
H -2.7886 1.5227 -1.5578
H 0.0037 1.5161 -0.6839
H 2.5641 0.6715 -0.5945
H 3.6030 -1.6885 0.3712

CC(=O)Nc1ccc(C(C)C)o1:

- 1: C1-C2-N4-C5 180°; C2-N4-C5-C6 -1°; C7-C8-C9-C10 -4° | 0.0
- 2: C1-C2-N4-C5 -178°; C2-N4-C5-C6 -1°; C7-C8-C9-C10 117° | 1.5
- 3: C1-C2-N4-C5 0°; C2-N4-C5-C6 1°; C7-C8-C9-C10 -118° | 10.2
- 4: C1-C2-N4-C5 1°; C2-N4-C5-C6 179°; C7-C8-C9-C10 -118° | 14.7
- 5: C1-C2-N4-C5 1°; C2-N4-C5-C6 0°; C7-C8-C9-C10 -62° | 16.0